Bond dissociation enthalpies (calculated, isolated molecules, 298.15 K, ±0.6 kcal/mol):

CC(=O)c1cccc(CC(C)(C)C)c1:

bond: radicals formed | bond dissociation enthalpy (kcal/mol)
C-C: [CH2]c1cccc(C(C)=O)c1 + tert-butyl radical, C[C](C)C | 75.5
C-C: methyl radical, [CH3] + CC(C)(C)Cc1cccc([C]=O)c1 | 84.8
C-C: C[C](C)Cc1cccc(C(C)=O)c1 + methyl radical, [CH3] | 87.3
C-H: CC(=O)c1cccc([CH]C(C)(C)C)c1 + hydrogen atom, [H] | 91.6
C-H: [CH2]C(=O)c1cccc(CC(C)(C)C)c1 + hydrogen atom, [H] | 96.6
C-C: acetyl radical, C[C]=O + CC(C)(C)Cc1c[c]ccc1 | 97.9
C-H: [CH2]C(C)(C)Cc1cccc(C(C)=O)c1 + hydrogen atom, [H] | 102.2
C-C: CC(=O)c1c[c]ccc1 + [CH2]C(C)(C)C | 104.0
C-H: CC(=O)c1[c]c(CC(C)(C)C)ccc1 + hydrogen atom, [H] | 111.5
C-H: CC(=O)c1[c]ccc(CC(C)(C)C)c1 + hydrogen atom, [H] | 112.0
C-H: CC(=O)c1cc[c]c(CC(C)(C)C)c1 + hydrogen atom, [H] | 112.5
C-H: CC(=O)c1c[c]cc(CC(C)(C)C)c1 + hydrogen atom, [H] | 112.6

CC(=O)OCC(=O)OCC(N)=O:

C-O: CC([O])=O + [CH2]C(=O)OCC(N)=O | 85.0
C-C: [CH2]OC(=O)COC(C)=O + N[C]=O | 88.3
C-O: CC(=O)OCC([O])=O + [CH2]C(N)=O | 88.9
C-C: [CH2]OC(C)=O + NC(=O)CO[C]=O | 93.6
C-H: CC(=O)O[CH]C(=O)OCC(N)=O + hydrogen atom, [H] | 95.2
C-H: CC(=O)OCC(=O)O[CH]C(N)=O + hydrogen atom, [H] | 96.0
C-C: methyl radical, [CH3] + NC(=O)COC(=O)CO[C]=O | 97.7
C-H: [CH2]C(=O)OCC(=O)OCC(N)=O + hydrogen atom, [H] | 98.8
C-O: CC(=O)OC[C]=O + NC(=O)C[O] | 100.3
C-N: CC(=O)OCC(=O)OC[C]=O + amino radical, [NH2] | 102.2
C-O: acetyl radical, C[C]=O + NC(=O)COC(=O)C[O] | 103.3
N-H: CC(=O)OCC(=O)OCC([NH])=O + hydrogen atom, [H] | 115.3

CCC(C(=O)NCOC(C)=O)S(C)(=O)=O:

C-S: CC[CH]C(=O)NCOC(C)=O + C[S](=O)=O | 65.7
C-S: CCC(C(=O)NCOC(C)=O)[S](=O)=O + methyl radical, [CH3] | 73.5
C-O: [CH2]NC(=O)C(CC)S(C)(=O)=O + CC([O])=O | 84.6
C-C: methyl radical, [CH3] + [CH2]C(C(=O)NCOC(C)=O)S(C)(=O)=O | 87.8
C-C: CC[CH]S(C)(=O)=O + CC(=O)OCN[C]=O | 88.7
C-C: ethyl radical, [CH2]C + CC(=O)OCNC(=O)[CH]S(C)(=O)=O | 89.8
C-C: CCC(C(=O)NCO[C]=O)S(C)(=O)=O + methyl radical, [CH3] | 95.2
C-H: C[CH]C(C(=O)NCOC(C)=O)S(C)(=O)=O + hydrogen atom, [H] | 95.9
C-H: CC[C](C(=O)NCOC(C)=O)S(C)(=O)=O + hydrogen atom, [H] | 96.4
C-H: CCC(C(=O)N[CH]OC(C)=O)S(C)(=O)=O + hydrogen atom, [H] | 97.9
C-H: [CH2]C(=O)OCNC(=O)C(CC)S(C)(=O)=O + hydrogen atom, [H] | 98.5
C-O: CCC(C(=O)NC[O])S(C)(=O)=O + acetyl radical, C[C]=O | 99.9
C-N: CCC(C([NH])=O)S(C)(=O)=O + [CH2]OC(C)=O | 100.1
C-H: [CH2]CC(C(=O)NCOC(C)=O)S(C)(=O)=O + hydrogen atom, [H] | 102.5
C-N: CCC([C]=O)S(C)(=O)=O + CC(=O)OC[NH] | 103.0
C-H: [CH2]S(=O)(=O)C(CC)C(=O)NCOC(C)=O + hydrogen atom, [H] | 104.4
N-H: CCC(C(=O)[N]COC(C)=O)S(C)(=O)=O + hydrogen atom, [H] | 111.1

CCc1ccc2cccc(-c3ccccc3)c2c1:

C-C: methyl radical, [CH3] + [CH2]c1ccc2cccc(-c3ccccc3)c2c1 | 76.6
C-H: C[CH]c1ccc2cccc(-c3ccccc3)c2c1 + hydrogen atom, [H] | 86.1
C-H: [CH2]Cc1ccc2cccc(-c3ccccc3)c2c1 + hydrogen atom, [H] | 101.5
C-C: ethyl radical, [CH2]C + [c]1ccc2cccc(-c3ccccc3)c2c1 | 102.5
C-H: CCc1[c]c2c(-c3ccccc3)cccc2cc1 + hydrogen atom, [H] | 111.9
C-H: CCc1ccc2cccc(-c3c[c]ccc3)c2c1 + hydrogen atom, [H] | 112.5
C-H: CCc1[c]cc2cccc(-c3ccccc3)c2c1 + hydrogen atom, [H] | 112.5
C-H: CCc1ccc2cccc(-c3[c]cccc3)c2c1 + hydrogen atom, [H] | 112.6
C-H: CCc1ccc2c[c]cc(-c3ccccc3)c2c1 + hydrogen atom, [H] | 112.7
C-H: CCc1c[c]c2cccc(-c3ccccc3)c2c1 + hydrogen atom, [H] | 112.8
C-H: CCc1ccc2cccc(-c3cc[c]cc3)c2c1 + hydrogen atom, [H] | 112.8
C-H: CCc1ccc2cc[c]c(-c3ccccc3)c2c1 + hydrogen atom, [H] | 112.9
C-H: CCc1ccc2[c]ccc(-c3ccccc3)c2c1 + hydrogen atom, [H] | 113.1
C-C: CCc1ccc2ccc[c]c2c1 + phenyl radical, [c]1ccccc1 | 117.1